# Computed effects of one substituent (gas phase, 298.15 K, from a machine-learned potential, ±0.6 kcal/mol)

## Bond dissociation enthalpy

| substituent | molecule | product | bond dissociation enthalpy (kcal/mol) |
| --- | --- | --- | --- |
| dimethylamino | Cc1ccc(CC(=C=O)N(C)C)cc1 | [CH2]c1ccc(C)cc1 + CN(C)[C]=C=O | 60.3 |
| methylthio | CSC(=C=O)Cc1ccc(C)cc1 | CS[C]=C=O + [CH2]c1ccc(C)cc1 | 65.9 |
| carboxymethyl | Cc1ccc(CC(=C=O)CC(=O)O)cc1 | [CH2]c1ccc(C)cc1 + O=C=[C]CC(=O)O | 79.3 |
| H | Cc1ccc(CC=C=O)cc1 | [CH2]c1ccc(C)cc1 + [CH]=C=O | 79.5 |
| acetyl | CC(=O)C(=C=O)Cc1ccc(C)cc1 | CC(=O)[C]=C=O + [CH2]c1ccc(C)cc1 | 84.4 |
| methylsulfonyl | Cc1ccc(CC(=C=O)S(C)(=O)=O)cc1 | [CH2]c1ccc(C)cc1 + CS(=O)(=O)[C]=C=O | 84.9 |

| substituent | molecule | product | bond dissociation enthalpy (kcal/mol) |
| --- | --- | --- | --- |
| tert-butyl | CC(C)(C)c1cccc2ccc(F)cc12 | CC(C)(C)c1cccc2ccc(F)[c]c12 + [H] | 110.7 |
| acetamido | CC(=O)Nc1cccc2ccc(F)cc12 | CC(=O)Nc1cccc2ccc(F)[c]c12 + [H] | 112.9 |
| acetyl | CC(=O)c1cccc2ccc(F)cc12 | CC(=O)c1cccc2ccc(F)[c]c12 + [H] | 113.7 |
| isopropyl | CC(C)c1cccc2ccc(F)cc12 | CC(C)c1cccc2ccc(F)[c]c12 + [H] | 114.1 |
| amino | Nc1cccc2ccc(F)cc12 | Nc1cccc2ccc(F)[c]c12 + [H] | 114.3 |
| carbamoyl | NC(=O)c1cccc2ccc(F)cc12 | NC(=O)c1cccc2ccc(F)[c]c12 + [H] | 114.4 |
| aminomethyl | NCc1cccc2ccc(F)cc12 | NCc1cccc2ccc(F)[c]c12 + [H] | 114.4 |
| vinyl | C=Cc1cccc2ccc(F)cc12 | C=Cc1cccc2ccc(F)[c]c12 + [H] | 114.6 |
| mercapto | Fc1ccc2cccc(S)c2c1 | Fc1[c]c2c(S)cccc2cc1 + [H] | 114.6 |
| ethyl | CCc1cccc2ccc(F)cc12 | CCc1cccc2ccc(F)[c]c12 + [H] | 114.6 |
| nitro | O=[N+]([O-])c1cccc2ccc(F)cc12 | O=[N+]([O-])c1cccc2ccc(F)[c]c12 + [H] | 114.7 |
| phenyl | Fc1ccc2cccc(-c3ccccc3)c2c1 | Fc1[c]c2c(-c3ccccc3)cccc2cc1 + [H] | 114.8 |
| methoxycarbonyl | COC(=O)c1cccc2ccc(F)cc12 | COC(=O)c1cccc2ccc(F)[c]c12 + [H] | 114.8 |
| benzyl | Fc1ccc2cccc(Cc3ccccc3)c2c1 | Fc1[c]c2c(Cc3ccccc3)cccc2cc1 + [H] | 114.9 |
| carboxy | O=C(O)c1cccc2ccc(F)cc12 | O=C(O)c1cccc2ccc(F)[c]c12 + [H] | 114.9 |
| dimethylamino | CN(C)c1cccc2ccc(F)cc12 | CN(C)c1cccc2ccc(F)[c]c12 + [H] | 115.0 |
| methyl | Cc1cccc2ccc(F)cc12 | Cc1cccc2ccc(F)[c]c12 + [H] | 115.0 |
| formyl | O=Cc1cccc2ccc(F)cc12 | O=Cc1cccc2ccc(F)[c]c12 + [H] | 115.2 |
| hydroxy | Oc1cccc2ccc(F)cc12 | Oc1cccc2ccc(F)[c]c12 + [H] | 115.4 |
| cyclopropyl | Fc1ccc2cccc(C3CC3)c2c1 | Fc1[c]c2c(C3CC3)cccc2cc1 + [H] | 115.4 |
| hydroxymethyl | OCc1cccc2ccc(F)cc12 | OCc1cccc2ccc(F)[c]c12 + [H] | 115.5 |
| methylsulfonyl | CS(=O)(=O)c1cccc2ccc(F)cc12 | CS(=O)(=O)c1cccc2ccc(F)[c]c12 + [H] | 115.6 |
| methylthio | CSc1cccc2ccc(F)cc12 | CSc1cccc2ccc(F)[c]c12 + [H] | 115.7 |
| H | Fc1ccc2ccccc2c1 | Fc1[c]c2ccccc2cc1 + [H] | 115.8 |
| trifluoromethyl | Fc1ccc2cccc(C(F)(F)F)c2c1 | Fc1[c]c2c(C(F)(F)F)cccc2cc1 + [H] | 115.9 |
| acetoxy | CC(=O)Oc1cccc2ccc(F)cc12 | CC(=O)Oc1cccc2ccc(F)[c]c12 + [H] | 116.0 |
| bromo | Fc1ccc2cccc(Br)c2c1 | Fc1[c]c2c(Br)cccc2cc1 + [H] | 116.1 |
| chloro | Fc1ccc2cccc(Cl)c2c1 | Fc1[c]c2c(Cl)cccc2cc1 + [H] | 116.4 |
| methoxy | COc1cccc2ccc(F)cc12 | COc1cccc2ccc(F)[c]c12 + [H] | 116.5 |
| ethynyl | C#Cc1cccc2ccc(F)cc12 | C#Cc1cccc2ccc(F)[c]c12 + [H] | 116.6 |
| fluoro | Fc1ccc2cccc(F)c2c1 | Fc1[c]c2c(F)cccc2cc1 + [H] | 117.0 |
| cyano | N#Cc1cccc2ccc(F)cc12 | N#Cc1cccc2ccc(F)[c]c12 + [H] | 117.1 |

## Proton affinity

| substituent | molecule | product | proton affinity (kcal/mol) |
| --- | --- | --- | --- |
| H | C=C(C)c1ccncn1 | C=C(C)c1cc[nH+]cn1 | 220.0 |
| formyl | C=C(C)c1ccnc(C=O)n1 | C=C(C)c1cc[nH+]c(C=O)n1 | 220.3 |
| fluoromethyl | C=C(C)c1ccnc(CF)n1 | C=C(C)c1cc[nH+]c(CF)n1 | 223.9 |
| ethyl | C=C(C)c1ccnc(CC)n1 | C=C(C)c1cc[nH+]c(CC)n1 | 226.0 |
| dihydroxyboryl | C=C(C)c1ccnc(B(O)O)n1 | C=C(C)c1cc[nH+]c(B(O)O)n1 | 226.1 |
| tert-butyl | C=C(C)c1ccnc(C(C)(C)C)n1 | C=C(C)c1cc[nH+]c(C(C)(C)C)n1 | 227.3 |
| methoxymethyl | C=C(C)c1ccnc(COC)n1 | C=C(C)c1cc[nH+]c(COC)n1 | 232.0 |